**Electron affinities of radicals, computed (gas phase, 298.15 K, ±1.9 kJ/mol)**

{"radical": "CC=C=CC[NH]", "anion": "CC=C=CC[NH-]", "electron_affinity_kj_per_mol": 93.8}
{"radical": "CC=C=C[CH]C#N", "anion": "CC=C=C[CH-]C#N", "electron_affinity_kj_per_mol": 165.7}
{"radical": "CC=C=C[CH]C(=O)O", "anion": "CC=C=C[CH-]C(=O)O", "electron_affinity_kj_per_mol": 174.5}
{"radical": "[CH2]C(=O)NC=C=CC", "anion": "[CH2-]C(=O)NC=C=CC", "electron_affinity_kj_per_mol": 178.1}
{"radical": "CC=C=CC[O]", "anion": "CC=C=CC[O-]", "electron_affinity_kj_per_mol": 193.4}
{"radical": "CC=C=CCC[O]", "anion": "CC=C=CCC[O-]", "electron_affinity_kj_per_mol": 195.6}
{"radical": "[CH2]S(=O)(=O)C=C=CC", "anion": "[CH2-]S(=O)(=O)C=C=CC", "electron_affinity_kj_per_mol": 225.5}
{"radical": "CC=C=C[N]C(C)=O", "anion": "CC=C=C[N-]C(C)=O", "electron_affinity_kj_per_mol": 238.2}
{"radical": "CC=C=CCC([O])=O", "anion": "CC=C=CCC(=O)[O-]", "electron_affinity_kj_per_mol": 340.4}